# Enthalpies of isomers (calculated, isolated molecules, 298.15 K, ±0.2 kcal/mol)

## C7H9NO4

isomer: relative enthalpy (kcal/mol)
C=CO[C@H](/C=C/[C@@H]1CO1)[N+](=O)[O-]: 0.0
C=CO[C@H](/C=C/[C@H]1CO1)[N+](=O)[O-]: 0.2
C=CO[C@H](/C=C\[C@@H]1CO1)[N+](=O)[O-]: 1.1
C=CO[C@H](/C=C\[C@H]1CO1)[N+](=O)[O-]: 0.9

## C13H13FO

COc1ccc(/C=C/C=C/C=C/F)cc1: 0.5
COc1ccc(/C=C/C=C/C=C\F)cc1: 0.0
COc1ccc(/C=C/C=C\C=C/F)cc1: 1.3
COc1ccc(/C=C/C=C\C=C\F)cc1: 1.8

## C5H15N3

CN(C)C(CN)CN: 12.3
NCCC(N)CCN: 0.0
CN(C)[C@H](N)CCN: 7.7

## C8H15N

C/C=C(/C1CC1)N(C)C: 2.1
C/C=C(\C1CC1)N(C)C: 0.0